**Calculated reaction enthalpies from bond strengths (gas phase, 298.15 K, bond dissociation enthalpies in kJ/mol, from a machine-learned potential, ±1.8 kJ/mol)**

C=CC(Cl)CC + Cl (hydrogen chloride) -> CCCl (chloroethane) + C=CCCl
Broken: C-C in C=CC(Cl)CC 311.0, Cl-H in Cl (hydrogen chloride) 431.1
Formed: C-Cl in CCCl (chloroethane) 354.2, C-H in C=CCCl 350.8
ΔH = 742.1 - 705.0 = 37.1 kJ/mol